**Conformers, calculated (isolated molecules, atoms numbered as in the SMILES, hydrogens last, ±0.1 kcal/mol)**

O=C(O)CC[SiH2]CCO:

| conformer | shape | energy above the lowest (kcal/mol) |
| --- | --- | --- |
| 1 | O1-C2-O3-H10 1°; O1-C2-C4-C5 10°; C2-C4-C5-Si6 78°; C4-C5-Si6-C7 -63°; C5-Si6-C7-C8 -75°; hydrogen bond O9-H···O1 1.97 Å | 0.00 |
| 2 | O1-C2-O3-H10 -1°; O1-C2-C4-C5 -8°; C2-C4-C5-Si6 -67°; C4-C5-Si6-C7 135°; C5-Si6-C7-C8 -68°; hydrogen bond O9-H···O1 1.93 Å | 0.60 |
| 3 | O1-C2-O3-H10 -1°; O1-C2-C4-C5 106°; C2-C4-C5-Si6 -82°; C4-C5-Si6-C7 50°; C5-Si6-C7-C8 -96°; hydrogen bond O9-H···O1 1.90 Å | 1.42 |
| 4 | O1-C2-O3-H10 1°; O1-C2-C4-C5 10°; C2-C4-C5-Si6 77°; C4-C5-Si6-C7 -62°; C5-Si6-C7-C8 83° | 3.17 |
| 5 | O1-C2-O3-H10 1°; O1-C2-C4-C5 13°; C2-C4-C5-Si6 79°; C4-C5-Si6-C7 -54°; C5-Si6-C7-C8 -177° | 3.58 |

Cl[C@@H]1NC[C@H]2SCCCC[C@@H]2N1:

| conformer | shape | energy above the lowest (kcal/mol) |
| --- | --- | --- |
| 1 | Cl1 on C2 equatorial; S6 on C5 equatorial; C10 on C11 equatorial | 0.00 |
| 2 | Cl1 on C2 equatorial; S6 on C5 equatorial; C10 on C11 equatorial | 0.24 |
| 3 | Cl1 on C2 equatorial; S6 on C5 equatorial; C10 on C11 equatorial | 2.37 |
| 4 | differs in other angles | 5.12 |

Cl[C@@H]1NC[C@H]2SCCCC[C@H]2N1:

| conformer | shape | energy above the lowest (kcal/mol) |
| --- | --- | --- |
| 1 | Cl1 on C2 axial; S6 on C5 axial; C10 on C11 equatorial | 0.00 |
| 2 | Cl1 on C2 axial; S6 on C5 axial; C10 on C11 equatorial | 4.30 |
| 3 | Cl1 on C2 axial; S6 on C5 axial; C10 on C11 equatorial | 5.57 |
| 4 | Cl1 on C2 axial; S6 on C5 axial; C10 on C11 equatorial | 7.38 |

O=[N+]([O-])c1ccc(C/C(=N/O)C2CC2)cc1:

| conformer | shape | energy above the lowest (kcal/mol) |
| --- | --- | --- |
| 1 | O1-N2-C4-C5 -180°; C6-C7-C8-C9 -137°; C7-C8-C9-N10 -101°; C9-N10-O11-H21 179°; C8-C9-C12-C13 54° | 0.00 |
| 2 | O1-N2-C4-C5 1°; C6-C7-C8-C9 127°; C7-C8-C9-N10 108°; C9-N10-O11-H21 -178°; C8-C9-C12-C13 60° | 0.25 |
| 3 | O1-N2-C4-C5 178°; C6-C7-C8-C9 -57°; C7-C8-C9-N10 114°; C9-N10-O11-H21 -180°; C8-C9-C12-C13 -145° | 1.32 |

O=[N+]([O-])c1ccc(C/C(=N\O)C2CC2)cc1:

| conformer | shape | energy above the lowest (kcal/mol) |
| --- | --- | --- |
| 1 | O1-N2-C4-C5 1°; C6-C7-C8-C9 108°; C7-C8-C9-N10 100°; C9-N10-O11-H21 176°; C8-C9-C12-C13 96° | 0.00 |
| 2 | O1-N2-C4-C5 0°; C6-C7-C8-C9 -72°; C7-C8-C9-N10 101°; C9-N10-O11-H21 176°; C8-C9-C12-C13 170° | 0.02 |
| 3 | O1-N2-C4-C5 -179°; C6-C7-C8-C9 115°; C7-C8-C9-N10 102°; C9-N10-O11-H21 177°; C8-C9-C12-C13 -178° | 0.23 |

CC(=O)NC[C@@H]([SiH3])Cl:

| conformer | shape | energy above the lowest (kcal/mol) |
| --- | --- | --- |
| 1 | C1-C2-N4-C5 -175°; C2-N4-C5-C6 88°; N4-C5-C6-Si7 -59° | 0.00 |
| 2 | C1-C2-N4-C5 -178°; C2-N4-C5-C6 89°; N4-C5-C6-Si7 -58° | 0.07 |
| 3 | C1-C2-N4-C5 -177°; C2-N4-C5-C6 88°; N4-C5-C6-Si7 -59° | 0.26 |
| 4 | C1-C2-N4-C5 172°; C2-N4-C5-C6 -74°; N4-C5-C6-Si7 178° | 0.45 |
| 5 | C1-C2-N4-C5 174°; C2-N4-C5-C6 -75°; N4-C5-C6-Si7 178° | 0.65 |